Effects of one substituent, calculated (gas phase, 298.15 K, machine-learned potential, ±0.5 kcal/mol):

Addition of methanol to the carbonyl group with CO:

substituent: molecule, product, reaction enthalpy (kcal/mol)
carbamoyl: NC(=O)C(=O)C(=O)Br, COC(O)(C(N)=O)C(=O)Br, -17.8
cyano: N#CC(=O)C(=O)Br, COC(O)(C#N)C(=O)Br, -16.4
H: O=CC(=O)Br, COC(O)C(=O)Br, -16.3
benzyl: O=C(Br)C(=O)Cc1ccccc1, COC(O)(Cc1ccccc1)C(=O)Br, -12.6
4-chlorophenyl: O=C(Br)C(=O)c1ccc(Cl)cc1, COC(O)(C(=O)Br)c1ccc(Cl)cc1, -11.4
2-thienyl: O=C(Br)C(=O)c1cccs1, COC(O)(C(=O)Br)c1cccs1, -9.1

Exchange of bromine for amino with N:

acetamido: CC(=O)NC(Br)CCO, CC(=O)NC(N)CCO + Br, 0.7
fluoromethyl: OCCC(Br)CF, NC(CF)CCO + Br, 2.0
4-methoxyphenyl: COc1ccc(C(Br)CCO)cc1, COc1ccc(C(N)CCO)cc1 + Br, 3.3
methyl: CC(Br)CCO, CC(N)CCO + Br, 3.4
ethyl: CCC(Br)CCO, CCC(N)CCO + Br, 3.6
H: OCCCBr, NCCCO + Br, 3.7
tert-butyl: CC(C)(C)C(Br)CCO, CC(C)(C)C(N)CCO + Br, 3.7

Proton affinity:

substituent: molecule, product, proton affinity (kcal/mol)
nitro: O=[N+]([O-])c1coc(F)n1, O=[N+]([O-])c1coc(F)[nH+]1, 185.8
cyano: N#Cc1coc(F)n1, N#Cc1coc(F)[nH+]1, 186.7
trifluoromethyl: Fc1nc(C(F)(F)F)co1, Fc1[nH+]c(C(F)(F)F)co1, 190.1
fluoro: Fc1coc(F)n1, Fc1coc(F)[nH+]1, 190.2
formyl: O=Cc1coc(F)n1, O=Cc1coc(F)[nH+]1, 196.7
bromo: Fc1nc(Br)co1, Fc1[nH+]c(Br)co1, 196.8
hydroxy: Oc1coc(F)n1, Oc1coc(F)[nH+]1, 197.9
acetyl: CC(=O)c1coc(F)n1, CC(=O)c1coc(F)[nH+]1, 200.8
H: Fc1ncco1, Fc1[nH+]cco1, 200.8
acetoxy: CC(=O)Oc1coc(F)n1, CC(=O)Oc1coc(F)[nH+]1, 201.9
vinyl: C=Cc1coc(F)n1, C=Cc1coc(F)[nH+]1, 203.3
amino: Nc1coc(F)n1, Nc1coc(F)[nH+]1, 203.5
methylthio: CSc1coc(F)n1, CSc1coc(F)[nH+]1, 203.7
methoxy: COc1coc(F)n1, COc1coc(F)[nH+]1, 203.9
acetamido: CC(=O)Nc1coc(F)n1, CC(=O)Nc1coc(F)[nH+]1, 206.0
ethyl: CCc1coc(F)n1, CCc1coc(F)[nH+]1, 206.3
phenyl: Fc1nc(-c2ccccc2)co1, Fc1[nH+]c(-c2ccccc2)co1, 206.4
dimethylamino: CN(C)c1coc(F)n1, CN(C)c1coc(F)[nH+]1, 206.9
isopropyl: CC(C)c1coc(F)n1, CC(C)c1coc(F)[nH+]1, 207.3
tert-butyl: CC(C)(C)c1coc(F)n1, CC(C)(C)c1coc(F)[nH+]1, 208.1